## Computed proton affinities of C=Cc1cnc(C(C)=O)nc1 (gas phase, 298.15 K, ±2 kJ/mol)

ion formed,atom,proton affinity (kJ/mol)
C=Cc1cnc(C(C)=O)[nH+]c1,N,925
C=Cc1cnc(C(C)=[OH+])nc1,O,885